Reaction enthalpies from bond strengths (calculated, gas phase, 298.15 K, bond dissociation enthalpies in kJ/mol, from a machine-learned potential, ±2 kJ/mol)

NCC1CCC(=O)CC1 + chlorine (ClCl) -> O=C1CCC(Cl)CC1 + NCCl
Broken: C-C in NCC1CCC(=O)CC1 342.5, Cl-Cl in chlorine (ClCl) 242.0
Formed: C-Cl in O=C1CCC(Cl)CC1 359.4, C-Cl in NCCl 342.8
ΔH = 584.5 - 702.2 = -117.7 kJ/mol